# Calculated proton affinities (gas phase, 298.15 K, from a machine-learned potential, ±2 kJ/mol)

## O=C(Cc1ccco1)SCc1ccncc1

{"ion_formed": "O=C(Cc1ccco1)SCc1cc[nH+]cc1", "atom": "N", "proton_affinity_kj_per_mol": 964}
{"ion_formed": "[OH+]=C(Cc1ccco1)SCc1ccncc1", "atom": "O", "proton_affinity_kj_per_mol": 855}
{"ion_formed": "O=C(Cc1ccco1)[SH+]Cc1ccncc1", "atom": "S", "proton_affinity_kj_per_mol": 809}

## O=C(Cc1cccs1)SCB(O)O

{"ion_formed": "OB(O)CSC(=[OH+])Cc1cccs1", "atom": "O", "proton_affinity_kj_per_mol": 865}
{"ion_formed": "O=C(Cc1cccs1)[SH+]CB(O)O", "atom": "S", "proton_affinity_kj_per_mol": 827}

## O=C(O)CC(=O)SCCl

{"ion_formed": "O=C(O)CC(=[OH+])SCCl", "atom": "O", "proton_affinity_kj_per_mol": 846}
{"ion_formed": "O=C(O)CC(=O)[SH+]CCl", "atom": "S", "proton_affinity_kj_per_mol": 775}

## O=C(O)CCSC(=O)CC(=O)O

{"ion_formed": "O=C(O)CCSC(=[OH+])CC(=O)O", "atom": "O", "proton_affinity_kj_per_mol": 874}
{"ion_formed": "O=C(O)CC(=O)SCCC(O)=[OH+]", "atom": "O", "proton_affinity_kj_per_mol": 874}
{"ion_formed": "O=C(O)CCSC(=O)CC(O)=[OH+]", "atom": "O", "proton_affinity_kj_per_mol": 851}
{"ion_formed": "O=C(O)CC(=O)SCCC(=O)[OH2+]", "atom": "O", "proton_affinity_kj_per_mol": 811}
{"ion_formed": "O=C(O)CC[SH+]C(=O)CC(=O)O", "atom": "S", "proton_affinity_kj_per_mol": 810}

## O=C(O)CCSC(=O)CS

{"ion_formed": "O=C(O)CCSC(=[OH+])CS", "atom": "O", "proton_affinity_kj_per_mol": 872}
{"ion_formed": "O=C(O)CC[SH+]C(=O)CS", "atom": "S", "proton_affinity_kj_per_mol": 820}
{"ion_formed": "O=C(O)CCSC(=O)C[SH2+]", "atom": "S", "proton_affinity_kj_per_mol": 815}

## O=C(O)CSC(=O)CC(F)(F)F

{"ion_formed": "O=C(O)CSC(=[OH+])CC(F)(F)F", "atom": "O", "proton_affinity_kj_per_mol": 828}
{"ion_formed": "O=C(CC(F)(F)F)SCC(O)=[OH+]", "atom": "O", "proton_affinity_kj_per_mol": 827}
{"ion_formed": "O=C(O)C[SH+]C(=O)CC(F)(F)F", "atom": "S", "proton_affinity_kj_per_mol": 761}

## O=C(O)CSC(=O)Cc1ccncc1

{"ion_formed": "O=C(O)CSC(=O)Cc1cc[nH+]cc1", "atom": "N", "proton_affinity_kj_per_mol": 959}
{"ion_formed": "O=C(O)CSC(=[OH+])Cc1ccncc1", "atom": "O", "proton_affinity_kj_per_mol": 853}
{"ion_formed": "O=C(Cc1ccncc1)SCC(O)=[OH+]", "atom": "O", "proton_affinity_kj_per_mol": 847}
{"ion_formed": "O=C(O)C[SH+]C(=O)Cc1ccncc1", "atom": "S", "proton_affinity_kj_per_mol": 794}

## C#CCCC(N)=S

{"ion_formed": "C#CCCC(N)=[SH+]", "atom": "S", "proton_affinity_kj_per_mol": 895}